**Conformers of COCC(=O)CCC(=O)OC (computed, isolated molecules, atoms numbered as in the SMILES, hydrogens last, ±0.4 kJ/mol)**

conformer: shape | ΔE (kJ/mol)
1: C1-O2-C3-C4 -176°; O2-C3-C4-O5 -163°; C3-C4-C6-C7 167°; C4-C6-C7-C8 -67°; C6-C7-C8-O9 -12° | 0.0
2: C1-O2-C3-C4 -177°; O2-C3-C4-O5 -161°; C3-C4-C6-C7 171°; C4-C6-C7-C8 -66°; C6-C7-C8-O9 -19° | 0.0
3: C1-O2-C3-C4 -76°; O2-C3-C4-O5 5°; C3-C4-C6-C7 -145°; C4-C6-C7-C8 64°; C6-C7-C8-O9 1° | 1.6
4: C1-O2-C3-C4 -76°; O2-C3-C4-O5 147°; C3-C4-C6-C7 -148°; C4-C6-C7-C8 65°; C6-C7-C8-O9 1° | 2.5
5: C1-O2-C3-C4 -72°; O2-C3-C4-O5 -4°; C3-C4-C6-C7 146°; C4-C6-C7-C8 -65°; C6-C7-C8-O9 -3° | 3.7